Deprotonation enthalpies of CC(=O)NC1CC1NC(C)=O, calculated (isolated molecules, 298.15 K, ±0.02 eV):

ion formed: atom | deprotonation enthalpy (eV)
- CC(=O)[N-]C1CC1NC(C)=O: N | 15.079
- [CH2-]C(=O)NC1CC1NC(C)=O: C | 15.696